Distorted molecules: calculated positions (Å), relaxed positions (Å), forces (eV/Å, ±0.009) and work on the way back, half of force times distance (eV); atoms in the order of the SMILES, hydrogens last

**N#CC[C@H](C=O)/C=C\Cl**

atom x y z x0 y0 z0 Fx Fy Fz work
N1 2.903 -0.645 1.509 2.919 -0.510 1.436 -8.040 6.158 -1.999 0.424
C2 1.873 0.122 1.279 1.934 0.083 1.326 9.935 -7.422 2.313 0.502
C3 0.658 0.812 1.211 0.679 0.813 1.160 6.537 7.150 -9.937 0.326
C4 -0.102 0.443 -0.104 -0.022 0.430 -0.142 1.099 0.156 1.270 0.019
C5 -1.385 1.217 -0.215 -1.296 1.239 -0.308 2.163 0.819 4.044 -0.083
O6 -1.757 1.960 0.684 -1.701 2.023 0.512 -0.311 -0.688 -1.678 0.114
C7 -0.421 -1.031 -0.222 -0.379 -1.026 -0.197 -0.021 1.058 1.308 0.019
C8 -0.540 -1.693 -1.356 -0.423 -1.768 -1.300 0.563 -0.962 -0.225 0.063
Cl9 -0.026 -1.176 -2.916 -0.035 -1.159 -2.866 -0.229 0.353 0.114 0.007
H10 0.108 0.532 1.843 0.030 0.601 2.010 -7.655 -3.142 9.947 1.021
H11 0.971 2.057 1.244 0.879 1.883 1.177 -1.430 -3.552 0.028 0.374
H12 0.569 0.768 -0.860 0.614 0.664 -0.999 0.280 0.058 -1.397 0.100
H13 -1.787 0.917 -1.098 -1.846 1.046 -1.244 -2.642 0.045 -2.776 0.283
H14 -0.650 -1.542 0.737 -0.654 -1.508 0.733 0.008 0.225 -0.895 0.006
H15 -0.771 -2.739 -1.335 -0.696 -2.811 -1.298 -0.255 -0.257 -0.120 -0.003

Sum of the work: 3.172 eV. Energy above the relaxed shape: 3.146 eV

**C=CO[C@H](C#N)C=C**

atom x y z x0 y0 z0 Fx Fy Fz work
C1 -1.203 -1.459 -1.733 -1.210 -1.483 -1.724 -1.869 -0.784 3.464 0.032
C2 -1.479 -1.423 -0.376 -1.446 -1.449 -0.415 1.648 0.509 -3.348 0.086
O3 -0.831 -0.612 0.493 -0.875 -0.636 0.520 -2.899 -2.443 1.997 0.120
C4 -0.010 0.313 0.038 0.024 0.347 0.040 0.863 3.569 0.998 0.076
C5 1.209 -0.254 -0.407 1.296 -0.259 -0.400 8.939 -4.103 -2.315 0.391
N6 2.291 -0.789 -0.719 2.304 -0.708 -0.741 -6.698 3.360 1.842 0.072
C7 0.185 1.375 1.176 0.226 1.343 1.145 5.901 -4.053 -3.744 0.244
C8 1.397 1.670 1.611 1.404 1.694 1.648 1.353 1.302 1.307 0.045
H9 -1.763 -2.141 -2.311 -1.764 -2.189 -2.320 -0.528 -0.630 -0.422 0.017
H10 -0.554 -0.853 -2.262 -0.480 -0.867 -2.225 1.327 1.147 -0.563 0.031
H11 -2.163 -2.067 0.114 -2.159 -2.104 0.063 -0.411 -0.385 0.261 0.000
H12 -0.400 0.845 -0.791 -0.422 0.844 -0.828 -0.822 0.629 -1.112 0.029
H13 -0.609 1.757 1.542 -0.694 1.778 1.511 -5.447 2.541 2.348 0.222
H14 1.480 2.435 2.422 1.468 2.431 2.434 -0.055 -0.739 -0.746 -0.003
H15 2.387 1.282 1.271 2.328 1.258 1.292 -1.301 0.079 0.033 0.038

Sum of the work: 1.399 eV. Energy above the relaxed shape: 1.367 eV